## Bond dissociation enthalpies (computed, gas phase, 298.15 K, some bonds left out, from a machine-learned potential, ±2 kJ/mol)

### CC(=O)NCCC(C)S(C)(=O)=O

| bond | radicals formed | bond dissociation enthalpy (kJ/mol) |
| --- | --- | --- |
| C-C | [CH3] + CC(CCN[C]=O)S(C)(=O)=O | 372 |
| C-N | C[C]=O + CC(CC[NH])S(C)(=O)=O | 411 |
| C-N | CC([NH])=O + [CH2]CC(C)S(C)(=O)=O | 411 |
| C-C | [CH2]NC(C)=O + [CH2]C(C)S(C)(=O)=O | 354 |
| C-C | [CH2]CNC(C)=O + C[CH]S(C)(=O)=O | 387 |
| C-C | CC(=O)NCC[CH]S(C)(=O)=O + [CH3] | 374 |
| C-S | C[CH]CCNC(C)=O + C[S](=O)=O | 307 |
| C-S | CC(=O)NCCC(C)[S](=O)=O + [CH3] | 300 |
| C-H | [CH2]C(=O)NCCC(C)S(C)(=O)=O + [H] | 410 |
| N-H | CC(=O)[N]CCC(C)S(C)(=O)=O + [H] | 463 |
| C-H | CC(=O)N[CH]CC(C)S(C)(=O)=O + [H] | 388 |
| C-H | CC(=O)NC[CH]C(C)S(C)(=O)=O + [H] | 407 |
| C-H | C[C](CCNC(C)=O)S(C)(=O)=O + [H] | 405 |
| C-H | [CH2]C(CCNC(C)=O)S(C)(=O)=O + [H] | 426 |

### CCn1nnc(O)n1

| bond | radicals formed | bond dissociation enthalpy (kJ/mol) |
| --- | --- | --- |
| C-C | [CH3] + [CH2]n1nnc(O)n1 | 358 |
| C-N | [CH2]C + OC1=N[N]N=N1 | 392 |
| C-O | CCn1n[c]nn1 + [OH] | 508 |
| C-H | [CH2]Cn1nnc(O)n1 + [H] | 433 |
| C-H | C[CH]n1nnc(O)n1 + [H] | 388 |
| O-H | CCn1nnc([O])n1 + [H] | 385 |